**Tautomers, computed (gas phase, 298.15 K, ±1.4 to 3 kJ/mol)**

tautomer A,tautomer B,ΔH (A to B) (kJ/mol),ΔG (A to B) (kJ/mol)
COC=C(O)NCc1ccccc1,COCC(=O)NCc1ccccc1,-107,-108
COCC(O)=NCc1ccccc1,COCC(=O)NCc1ccccc1,-63,-66
COCC(C)C=C(O)O,COCC(C)CC(=O)O,-90,-92
Nc1nc2cc(CO)ccc2[nH]1,Nc1nc2ccc(CO)cc2[nH]1,0,0
N=c1[nH]c2ccc(CO)cc2[nH]1,Nc1nc2ccc(CO)cc2[nH]1,-27,-25
C=C(O)OC(C#CC)Cc1ccc(F)cc1,CC#CC(Cc1ccc(F)cc1)OC(C)=O,-110,-113
CC(C)=C(O)OO,CC(C)C(=O)OO,-107,-103
OC(=NCCc1ccccc1)NCS,O=C(NCS)NCCc1ccccc1,-72,-69
OC(=NCS)NCCc1ccccc1,O=C(NCS)NCCc1ccccc1,-61,-62
OC(O)=CC=CC(O)[SiH3],O=C(O)CC=CC(O)[SiH3],-86,-80
C=C(O)c1cccc(C(=O)OC)n1,COC(=O)c1cccc(C(C)=O)n1,-34,-37
CC(=CO)c1ccc(C#N)cc1,CC(C=O)c1ccc(C#N)cc1,-21,-23
C=C(O)c1nc(C=O)co1,CC(=O)c1nc(C=O)co1,-30,-34
C=C(O)Oc1cccc2cc(F)[nH]c12,CC(=O)Oc1cccc2cc(F)[nH]c12,-104,-105
O=C(CO)C(=O)OCc1ccccc1,O=CC(O)C(=O)OCc1ccccc1,-3,-3
O=CC(O)=C(O)OCc1ccccc1,O=CC(O)C(=O)OCc1ccccc1,-42,-45
O=CC(=O)C(O)OCc1ccccc1,O=CC(O)C(=O)OCc1ccccc1,-77,-78
O=C(OCc1ccccc1)C(O)=CO,O=CC(O)C(=O)OCc1ccccc1,10,8